Geometry of O=C(Nc1cnon1)[C@@H]1NC[C@@H]2CC[C@@H](CO)C[C@H]21, C12H18N4O3 (computed, gas phase, Å, at the energy minimum)

Rotational constants (GHz): 0.647, 0.187, 0.157

37
O=C(Nc1cnon1)[C@@H]1NC[C@@H]2CC[C@@H](CO)C[C@H]21 C12H18N4O3
O -2.493 0.020 -1.180
C -2.185 0.420 -0.073
N -2.591 1.613 0.451
C -3.396 2.519 -0.202
C -3.955 2.465 -1.511
N -4.647 3.550 -1.700
O -4.539 4.278 -0.551
N -3.759 3.631 0.375
C -1.255 -0.361 0.835
N -1.172 0.196 2.200
C 0.255 0.271 2.598
C 0.984 -0.591 1.582
C 2.464 -0.367 1.342
C 2.923 -1.238 0.170
C 2.087 -1.024 -1.096
C 2.573 -1.952 -2.199
O 1.888 -1.774 -3.427
C 0.591 -1.207 -0.826
C 0.186 -0.301 0.317
H -2.292 1.793 1.402
H -3.864 1.700 -2.257
H -1.604 -1.397 0.824
H -1.688 -0.382 2.846
H 0.379 -0.057 3.629
H 0.601 1.305 2.530
H 0.822 -1.646 1.838
H 3.050 -0.598 2.234
H 2.634 0.689 1.109
H 2.850 -2.291 0.463
H 3.975 -1.046 -0.049
H 2.245 0.009 -1.433
H 3.652 -1.831 -2.336
H 2.392 -2.988 -1.910
H 2.085 -0.895 -3.756
H 0.011 -1.004 -1.725
H 0.400 -2.250 -0.546
H 0.393 0.740 0.032